Reaction energies, calculated (isolated molecules, 298.15 K, ±0.6 kcal/mol)

| reaction | type | ΔH (kcal/mol) |
| --- | --- | --- |
| C#CC1CC(S(C)(=O)=O)C(=O)O1 + C (methane) ⇌ C#C (acetylene) + CC1CC(S(C)(=O)=O)C(=O)O1 | exchange of groups with methane | 0.9 |
| C#CC1CC(S(C)(=O)=O)C(=O)O1 + ClCl (chlorine) ⇌ C#CC1CC(S(=O)(=O)CCl)C(=O)O1 + Cl (hydrogen chloride) | chlorination of a saturated carbon | -22.1 |
| C#CC1CC(S(C)(=O)=O)C(=O)O1 + [H][H] (hydrogen) ⇌ C=CC1CC(S(C)(=O)=O)C(=O)O1 | hydrogenation of the C#C bond to C=C | -44.4 |
| C#CC1CC(S(C)(=O)=O)C(=O)O1 + ClCl (chlorine) ⇌ C#CC1CC(Cl)(S(C)(=O)=O)C(=O)O1 + Cl (hydrogen chloride) | chlorination of a saturated carbon | -24.1 |
| C=COCC(=C)C=O + [H][H] (hydrogen) ⇌ C=COCC(=C)CO | hydrogenation of the C=O bond | -13.8 |
| C=COCC(=C)C=O + Cl (hydrogen chloride) ⇌ C=COCC(C)(Cl)C=O | addition of hydrogen chloride to the C=C bond | -12.7 |
| C=COCC(=C)C=O + [H][H] (hydrogen) ⇌ C=COCC(C)C=O | hydrogenation of the C=C bond | -26.8 |
| C=COCC(=C)C=O + O (water) ⇌ C=C(C=O)COCCO | addition of water to the C=C bond | -5.6 |